A distorted molecule, calculated positions (nm) and forces (kJ/mol/nm, ±9). Atoms in the order of the SMILES, hydrogens last

C#CCCO/C=C/[S@](C)=O

Energy above the relaxed shape: 99.4 kJ/mol

C1: at (-0.0778, -0.4156, 0.1891); force (63, 51, 2)
C2: at (0.0018, -0.3257, 0.1791); force (-90, 176, -179)
C3: at (0.0949, -0.2141, 0.1647); force (1615, -1273, -101)
C4: at (0.0458, -0.1053, 0.0815); force (-5896, 3074, 4065)
O5: at (0.1254, 0.0051, 0.0824); force (2038, 503, -560)
C6: at (0.0859, 0.1172, 0.0193); force (-157, -111, -94)
C7: at (-0.0344, 0.1425, -0.0330); force (-17, -118, 10)
S8: at (-0.0600, 0.3029, -0.1034); force (15, 22, 18)
C9: at (-0.0912, 0.2471, -0.2714); force (19, -38, -5)
O10: at (0.0714, 0.3713, -0.1056); force (-4, -3, 3)
H11: at (-0.1468, -0.4957, 0.1987); force (2, -4, 10)
H12: at (0.1827, -0.2456, 0.1084); force (443, -671, 394)
H13: at (0.1290, -0.1809, 0.2627); force (-97, 181, -137)
H14: at (-0.0580, -0.0622, 0.1489); force (2001, -1172, -1617)
H15: at (-0.0045, -0.1282, -0.0069); force (51, -624, -1903)
H16: at (0.1644, 0.1912, 0.0133); force (2, 8, 81)
H17: at (-0.1200, 0.0767, -0.0293); force (25, -23, 3)
H18: at (-0.1098, 0.3357, -0.3315); force (2, 6, 5)
H19: at (-0.1787, 0.1822, -0.2721); force (2, 1, 0)
H20: at (-0.0028, 0.1942, -0.3065); force (-18, 18, 5)